**Computed electron affinities of radicals (isolated molecules, 298.15 K, from a machine-learned potential, ±0.03 eV)**

radical,anion,electron affinity (eV)
CC(C)(C)c1cc([NH])cc(S(C)(=O)=O)c1,CC(C)(C)c1cc([NH-])cc(S(C)(=O)=O)c1,2.258
CC(C)(C)c1cc([NH])cc(C#N)c1,CC(C)(C)c1cc([NH-])cc(C#N)c1,2.261
[CH2]S(=O)(=O)c1cc(N)cc(C(C)(C)C)c1,[CH2-]S(=O)(=O)c1cc(N)cc(C(C)(C)C)c1,2.282
[CH2]C(=O)c1cc(S)cc(C(=O)O)c1,[CH2-]C(=O)c1cc(S)cc(C(=O)O)c1,2.429
[CH2]S(=O)(=O)c1cc(S)cc(C(C)(C)C)c1,[CH2-]S(=O)(=O)c1cc(S)cc(C(C)(C)C)c1,2.480
CC(C)(C)c1cc(F)cc([S])c1,CC(C)(C)c1cc(F)cc([S-])c1,2.557
[CH2]S(=O)(=O)c1cc(C#N)cc(C(C)C)c1,[CH2-]S(=O)(=O)c1cc(C#N)cc(C(C)C)c1,2.752
CC(C)(C)c1cc([S])cc(S(C)(=O)=O)c1,CC(C)(C)c1cc([S-])cc(S(C)(=O)=O)c1,2.858
CC(=O)c1cc([S])cc(C(=O)O)c1,CC(=O)c1cc([S-])cc(C(=O)O)c1,2.908
CC(=O)c1cc(S)cc(C([O])=O)c1,CC(=O)c1cc(S)cc(C(=O)[O-])c1,4.019
CC(C)(C)c1cc(C#N)cc(C([O])=O)c1,CC(C)(C)c1cc(C#N)cc(C(=O)[O-])c1,4.040